Computed geometry (isolated molecules, Å, at the energy minimum)

C[Si](C)(C)/C=C/[C@H](N)C=O, C7H15NOSi:

25
C[Si](C)(C)/C=C/[C@H](N)C=O C7H15NOSi
H 2.41 2.32 2.10
H 1.30 2.69 0.08
H 1.97 -2.50 -0.64
C -0.49 3.28 0.95
C 0.27 0.95 0.71
H -0.14 0.46 1.59
C -0.92 -2.12 0.84
O -0.69 4.12 1.80
H -1.78 -1.55 1.20
H -1.24 -0.95 -2.99
H -1.95 -2.41 -2.28
C 0.34 0.32 -0.47
Si -0.26 -1.43 -0.76
C 1.17 -2.46 -1.37
N 1.42 2.49 2.21
H -2.46 -0.81 -1.72
H 0.85 -3.48 -1.58
H 1.58 -2.05 -2.30
H -1.24 -3.15 0.70
H -0.16 -2.12 1.62
H 0.78 0.87 -1.30
H 1.28 3.42 2.59
H -1.18 3.14 0.11
C 0.72 2.37 0.96
C -1.60 -1.40 -2.06

Rotational constants (GHz): 2.112, 0.456, 0.432

C[Si](C)(C)/C=C\[C@H](N)C=O, C7H15NOSi:

25
C[Si](C)(C)/C=C\[C@H](N)C=O C7H15NOSi
H 1.01 1.80 -2.21
H -2.27 0.95 -3.10
H 1.06 1.88 0.63
C -0.85 0.73 -1.67
N -2.23 0.73 -2.11
C -1.18 -0.14 1.89
C -0.01 1.58 -2.58
H -1.77 -1.06 1.94
H -2.66 -0.17 -1.97
H 2.52 0.89 0.72
H 1.71 1.42 2.19
H 1.47 -1.45 3.25
C 1.54 1.07 1.17
H -0.78 1.18 -0.67
O -0.38 1.98 -3.66
C 0.35 -1.20 -0.55
C 1.37 -1.79 2.21
H 2.36 -2.00 1.83
C -0.22 -0.64 -1.63
H 0.76 -2.20 -0.71
Si 0.51 -0.49 1.18
H -1.09 0.26 2.90
H -0.26 -1.17 -2.57
H 0.80 -2.72 2.22
H -1.74 0.58 1.30

Rotational constants (GHz): 2.011, 0.567, 0.541

Cc1ccc([C@H](C=O)/C=C\B(O)O)cc1, C11H13BO3:

28
Cc1ccc([C@H](C=O)/C=C\B(O)O)cc1 C11H13BO3
C -0.01 0.91 -0.70
C -0.18 -4.45 1.59
C 1.09 -1.29 -0.10
O -1.07 3.85 -1.45
H 0.05 -4.39 2.66
C 0.33 0.88 -2.18
C 1.01 1.81 -0.02
C -1.23 -0.99 0.42
H 0.55 -5.10 1.13
H -1.29 5.65 0.07
H 2.02 -0.92 -0.50
H -0.78 3.13 -2.04
H 1.93 -3.18 0.43
H 1.68 3.63 0.67
H 1.87 1.30 0.39
H -2.13 -0.37 0.41
C -1.28 -2.27 0.96
C -0.14 -3.08 0.98
O -0.56 5.14 0.43
H 1.00 0.07 -2.51
C 0.89 3.14 0.12
O -0.08 1.69 -2.97
H -2.20 -2.64 1.37
C -0.05 -0.48 -0.11
H -1.16 -4.90 1.49
C 1.04 -2.57 0.44
H -1.00 1.37 -0.62
B -0.30 4.05 -0.35

Rotational constants (GHz): 1.368, 0.266, 0.253

Cc1ccc([C@H](C=O)/C=C/CC(=O)O)cc1, C13H14O3:

30
Cc1ccc([C@H](C=O)/C=C/CC(=O)O)cc1 C13H14O3
H 2.25 -1.77 1.02
C -1.77 -0.75 0.72
C 0.04 -1.94 -0.56
H 1.06 -2.46 -2.46
C -1.37 -1.75 -0.07
C -3.76 0.74 0.85
C 3.60 2.62 0.16
H 1.37 2.45 -1.38
C 2.67 1.44 -0.00
H -1.07 0.02 1.03
C -3.18 -0.61 1.19
H -3.25 -0.71 2.27
H 3.75 0.16 1.34
C 2.06 -0.85 0.49
C 0.05 -2.33 -2.03
H 4.12 2.57 1.12
H -0.14 0.53 -1.68
H 3.05 3.56 0.11
H 0.48 -2.80 -0.05
C 0.96 -0.77 -0.36
O -3.17 1.67 0.38
H 4.35 2.63 -0.62
O -0.94 -2.50 -2.71
C 1.57 1.52 -0.86
C 2.90 0.24 0.66
H -2.08 -2.49 -0.40
O -5.07 0.80 1.17
H -3.83 -1.37 0.76
C 0.73 0.44 -1.03
H -5.37 1.69 0.94

Rotational constants (GHz): 0.651, 0.305, 0.237